Proton affinities of CSc1cc(C)c2nnsc2c1C(F)(F)F, calculated (isolated molecules, 298.15 K, ±0.6 kcal/mol)

ion formed                      atom  proton affinity (kcal/mol)
CSc1cc(C)c2[nH+]nsc2c1C(F)(F)F  N     213.3
CSc1cc(C)c2n[nH+]sc2c1C(F)(F)F  N     211.7